**Calculated heats of reaction (gas phase, 298.15 K, machine-learned potential, ±0.6 kcal/mol)**

reaction: type | reaction enthalpy (kcal/mol)
- COC(=O)NCC(C)=O + water (O) ⇌ CC(=O)CNC(=O)O + methanol (CO): hydrolysis of the C(=O)-O bond | 4.1
- COC(=O)NCC(C)=O + methane (C) ⇌ acetone (CC(C)=O) + CNC(=O)OC: exchange of groups with methane | 4.8
- COC(=O)NCC(C)=O + hydrogen cyanide (C#N) ⇌ COC(=O)NCC(C)(O)C#N: addition of hydrogen cyanide to the carbonyl group | -12.7
- COC(=O)NCC(C)=O + hydrogen ([H][H]) ⇌ COC(=O)NCC(C)O: hydrogenation of the C=O bond | -14.3
- COC(=O)NCC(C)=O + methane (C) ⇌ ethane (CC) + COC(=O)NCC=O: exchange of groups with methane | 10.6
- COC(=O)NCC(C)=O + methylamine (CN) ⇌ CN=C(C)CNC(=O)OC + water (O): imine formation with methylamine | -1.5
- COC(=O)NCC(C)=O + water (O) ⇌ COC(=O)NCC(C)(O)O: hydration of the carbonyl group | -7.0
- COC(=O)NCC(C)=O + water (O) ⇌ CC(=O)CN + COC(=O)O: hydrolysis of the C(=O)-N bond | 8.7
- COC(=O)NCC(C)C + water (O) ⇌ CC(C)CNC(=O)O + methanol (CO): hydrolysis of the C(=O)-O bond | 4.1
- COC(=O)NCC(C)C + chlorine (ClCl) ⇌ COC(=O)NCC(C)CCl + hydrogen chloride (Cl): chlorination of a saturated carbon | -29.6
- COC(=O)NCC(C)C + methane (C) ⇌ propane (CCC) + CCNC(=O)OC: exchange of groups with methane | 4.8
- COC(=O)NCC(C)C + chlorine (ClCl) ⇌ CC(C)CNC(=O)OCCl + hydrogen chloride (Cl): chlorination of a saturated carbon | -29.4
- COC(=O)NCC(C)C + water (O) ⇌ CC(C)CN + COC(=O)O: hydrolysis of the C(=O)-N bond | 9.5
- COC(=O)NCC1CC1 + chlorine (ClCl) ⇌ COC(=O)NCC1CC1Cl + hydrogen chloride (Cl): chlorination of a saturated carbon | -28.8
- COC(=O)NCC1CC1 + hydrogen ([H][H]) ⇌ CCCCNC(=O)OC: opening of the three-membered ring with hydrogen | -36.1
- COC(=O)NCC1CC1 + water (O) ⇌ COC(=O)O + aminomethylcyclopropane (NCC1CC1): hydrolysis of the C(=O)-N bond | 8.8
- COC(=O)NCC1CC1 + hydrogen ([H][H]) ⇌ COC(=O)NCC(C)C: opening of the three-membered ring with hydrogen | -38.1
- COC(=O)NCC1CC1 + chlorine (ClCl) ⇌ O=C(NCC1CC1)OCCl + hydrogen chloride (Cl): chlorination of a saturated carbon | -27.6
- COC(=O)NCC1CC1 + methane (C) ⇌ methylcyclopropane (CC1CC1) + CNC(=O)OC: exchange of groups with methane | 5.1
- COC(=O)NCC1CC1 + water (O) ⇌ methanol (CO) + O=C(O)NCC1CC1: hydrolysis of the C(=O)-O bond | 4.1